Electron affinities of radicals (computed, isolated molecules, 298.15 K, ±0.5 kcal/mol):

radical: anion, electron affinity (kcal/mol)
- C[C]1CC(S)OC1=O: C[C-]1CC(S)OC1=O, 42.9
- CCC#CC[O]: CCC#CC[O-], 45.8
- [O]C1CCC(O)CC1: [O-]C1CCC(O)CC1, 49.4
- CC(=O)C(=O)C[CH]C=O: CC(=O)C(=O)C[CH-]C=O, 57.1
- [CH2]C(=O)C(=O)CCC=O: [CH2-]C(=O)C(=O)CCC=O, 57.7
- [CH2]S(=O)(=O)CC=NCS: [CH2-]S(=O)(=O)CC=NCS, 57.9
- CC(=O)C(=O)[CH]CC=O: CC(=O)C(=O)[CH-]CC=O, 61.4
- CS(=O)(=O)CC=NC[S]: CS(=O)(=O)CC=NC[S-], 63.3
- CC1CC([S])OC1=O: CC1CC([S-])OC1=O, 64.5
- O=C(O)[CH]C=NCO: O=C(O)[CH-]C=NCO, 65.9
- CS(=O)(=O)[CH]C=NCS: CS(=O)(=O)[CH-]C=NCS, 66.8
- [O]C(=O)CC=NCO: O=C([O-])CC=NCO, 94.1